Geometry (calculated, gas phase, Å, at the energy minimum)

17
C3H10N2OSi
H -2.840 1.818 -0.576
Si 0.966 -2.333 1.043
N -1.876 1.745 -0.285
C 1.344 -0.489 0.986
H -1.587 2.668 0.008
C 0.223 0.566 -0.913
C -1.040 1.269 -1.385
H -0.224 -2.553 1.891
H 0.681 -2.820 -0.318
H -0.722 2.044 -2.084
H 2.222 -0.316 0.363
N 0.247 0.262 0.400
H 1.561 -0.098 1.981
O 1.123 0.297 -1.693
H 2.108 -3.074 1.618
H -1.600 0.531 -1.960
H -0.586 0.483 0.923

Structure: NCC(=O)NC[SiH3]

27
C12H12O3
C -1.466 1.112 -0.111
C 2.176 0.115 1.598
C -2.329 2.208 0.422
C 4.106 -1.330 1.529
O -3.383 2.537 -0.449
H -0.180 -1.411 -1.751
H 4.090 -2.827 -0.012
C 3.411 -0.273 2.103
H -2.697 1.926 1.415
C -2.732 0.094 -2.096
O -0.305 0.891 0.561
C 0.334 -0.155 -0.043
H -3.890 1.734 -0.623
O -4.000 -0.025 -1.440
H -1.726 3.107 0.548
C 2.325 -1.620 -0.067
H 1.639 0.938 2.045
H -2.564 -0.765 -2.747
C -0.422 -0.601 -1.084
C -1.595 0.221 -1.134
C 1.621 -0.555 0.505
H 3.831 0.255 2.948
C 3.557 -2.003 0.441
H 1.907 -2.146 -0.915
H -2.823 0.980 -2.718
H 5.067 -1.628 1.924
H -3.952 -0.780 -0.848

Structure: OCc1cc(-c2ccccc2)oc1CO